# Isomers (calculated, isolated molecules, 298.15 K)

## C11H12 (±2 kJ/mol)

| isomer | relative enthalpy (kJ/mol) |
| --- | --- |
| C=C(C)[C@H]1C=CC2=CC=C[C@H]21 | 0 |
| C=CC[C@H]1C=CC2=CC=C[C@@H]21 | 13 |
| C1=C[C@H]2C(=C1)C=C[C@@H]2C1CC1 | 39 |
| C#CC[C@@H]1C=C[C@@H](C=C)C=C1 | 117 |

## C11H12OS (±1 kJ/mol)

| isomer | relative enthalpy (kJ/mol) |
| --- | --- |
| C[S@](=O)[C@H]1C=C1Cc1ccccc1 | 0 |
| C[S@](=O)[C@@H]1C=C1Cc1ccccc1 | 2 |